**Electron affinities of radicals (computed, isolated molecules, 298.15 K, machine-learned potential, ±2 kJ/mol)**

| radical | anion | electron affinity (kJ/mol) |
| --- | --- | --- |
| [S]C1=NCCO1 | [S-]C1=NCCO1 | 273.1 |
| [CH2]C(=O)Oc1cccc(CO)c1 | [CH2-]C(=O)Oc1cccc(CO)c1 | 223.2 |
| CC(=O)Oc1cccc(C[O])c1 | CC(=O)Oc1cccc(C[O-])c1 | 227.8 |
| CN(C)[C]1CC(F)OC1=O | CN(C)[C-]1CC(F)OC1=O | 142.0 |